# Heats of reaction (computed, isolated molecules, 298.15 K, ±3 kJ/mol)

reaction	type	reaction enthalpy (kJ/mol)	ΔG (kJ/mol)	log10 K
CC(=O)Nc1ccncc1C#N + O ⇌ CC(=O)Nc1ccncc1C(N)=O	addition of water to the C≡N bond	-87.1	-37.4	6.6
CC(=O)Nc1ccncc1C#N + ClCl ⇌ N#Cc1cnccc1NC(=O)CCl + Cl	chlorination of a saturated carbon	-105.7	-100.5	17.6
CC(=O)Nc1ccncc1C#N + ClCl ⇌ CC(=O)Nc1ccnc(Cl)c1C#N + Cl	chlorination of the aromatic ring	-121.7	-118.8	20.8
CC(=O)Nc1ccncc1C#N + O ⇌ CC(=O)O + N#Cc1cnccc1N	hydrolysis of the C(=O)-N bond	-2.8	-8.3	1.5
CC(=O)Nc1ccncc1C#N + ClCl ⇌ CC(=O)Nc1c(Cl)cncc1C#N + Cl	chlorination of the aromatic ring	-93.2	-90.4	15.8
CC(=O)Nc1ccncc1C#N + O[N+](=O)[O-] ⇌ CC(=O)Nc1cc([N+](=O)[O-])ncc1C#N + O	nitration of the aromatic ring with nitric acid	-108.3	-102.7	18.0
CC(=O)Nc1ccncc1C#N + C ⇌ C#N + CC(=O)Nc1ccncc1C	exchange of groups with methane	39.4	37.7	-6.6
Fc1ccc2ccccc2c1 + ClCl ⇌ Fc1ccc2c(Cl)cccc2c1 + Cl	chlorination of the aromatic ring	-121.8	-119.6	21.0
Fc1ccc2ccccc2c1 + O[N+](=O)[O-] ⇌ O=[N+]([O-])c1c(F)ccc2ccccc12 + O	nitration of the aromatic ring with nitric acid	-90.0	-85.7	15.0
Fc1ccc2ccccc2c1 + O[N+](=O)[O-] ⇌ O=[N+]([O-])c1cc2ccccc2cc1F + O	nitration of the aromatic ring with nitric acid	-96.8	-91.6	16.0
Fc1ccc2ccccc2c1 + ClCl ⇌ Fc1ccc2cccc(Cl)c2c1 + Cl	chlorination of the aromatic ring	-121.8	-119.6	21.0
C=CCCCCCc1ccccc1 + O[N+](=O)[O-] ⇌ C=CCCCCCc1cccc([N+](=O)[O-])c1 + O	nitration of the aromatic ring with nitric acid	-129.1	-121.7	21.3
C=CCCCCCc1ccccc1 + O ⇌ CC(O)CCCCCc1ccccc1	addition of water to the C=C bond	-50.7	-4.1	0.7
C=CCCCCCc1ccccc1 + ClCl ⇌ C=CCCCCC(Cl)c1ccccc1 + Cl	chlorination of a saturated carbon	-127.6	-127.1	22.3
C=CCCCCCc1ccccc1 + Cl ⇌ CC(Cl)CCCCCc1ccccc1	addition of hydrogen chloride to the C=C bond	-74.1	-26.6	4.7
C=CCCCCCc1ccccc1 + Cl ⇌ ClCCCCCCCc1ccccc1	addition of hydrogen chloride to the C=C bond	-60.2	-14.0	2.4
C=CCCCCCc1ccccc1 + C ⇌ C=CCCCCC + Cc1ccccc1	exchange of groups with methane	12.7	-4.8	0.8
C=CCCCCCc1ccccc1 + Br ⇌ BrCCCCCCCc1ccccc1	addition of hydrogen bromide to the C=C bond	-71.1	-27.3	4.8
C=CCCCCCc1ccccc1 + ClCl ⇌ C=CCCCCCc1ccccc1Cl + Cl	chlorination of the aromatic ring	-126.1	-126.6	22.2